Computed reaction enthalpies from bond strengths (isolated molecules, 298.15 K, bond dissociation enthalpies in kJ/mol, machine-learned potential, ±2 kJ/mol)

C#CC(C)(C)CC1CC1 + BrBr → BrC1CC1 + C#CC(C)(C)CBr; broken C-C in C#CC(C)(C)CC1CC1 418, Br-Br in BrBr 192; formed C-Br in BrC1CC1 324, C-Br in C#CC(C)(C)CBr 302; ΔH 610 - 626 = -16 kJ/mol

COC(=O)C(CCSC)CC(F)(F)F + C → COC(=O)C(C)CCSC + CC(F)(F)F; broken C-C in COC(=O)C(CCSC)CC(F)(F)F 354, C-H in C 438; formed C-C in COC(=O)C(C)CCSC 349, C-H in CC(F)(F)F 444; ΔH 792 - 793 = -1 kJ/mol

COc1c[nH]c2cc(C(F)(F)F)ccc12 + F → CF + Oc1c[nH]c2cc(C(F)(F)F)ccc12; broken C-O in COc1c[nH]c2cc(C(F)(F)F)ccc12 232, F-H in F 570; formed C-F in CF 461, O-H in Oc1c[nH]c2cc(C(F)(F)F)ccc12 319; ΔH 802 - 780 = 22 kJ/mol

COCC=CC=Nc1ccncc1 + N → COCN + C=CC=Nc1ccncc1; broken C-C in COCC=CC=Nc1ccncc1 414, N-H in N 449; formed C-N in COCN 368, C-H in C=CC=Nc1ccncc1 471; ΔH 863 - 839 = 24 kJ/mol